Computed reaction enthalpies from bond strengths (gas phase, 298.15 K, bond dissociation enthalpies in kJ/mol, machine-learned potential, ±3 kJ/mol):

O=C1OC([N+](=O)[O-])CC1c1ccccc1 + chloromethane, CCl → methane, C + O=C1OC([N+](=O)[O-])CC1c1cccc(Cl)c1
Broken: H-C in O=C1OC([N+](=O)[O-])CC1c1ccccc1 473.1, C-Cl in chloromethane, CCl 349.7
Formed: H-C in methane, C 438.0, C-Cl in O=C1OC([N+](=O)[O-])CC1c1cccc(Cl)c1 404.7
ΔH = 822.8 - 842.7 = -19.9 kJ/mol